**Reaction enthalpies from bond strengths (computed, isolated molecules, 298.15 K, bond dissociation enthalpies in kcal/mol, from a machine-learned potential, ±0.7 kcal/mol)**

COC(=O)c1ccc(Cc2ccccc2)o1 + chlorine, ClCl → COC(=O)c1ccc(Cc2ccccc2Cl)o1 + hydrogen chloride, Cl: ΔH -29.4 kcal/mol
  broken: C-H in COC(=O)c1ccc(Cc2ccccc2)o1 112.9, Cl-Cl in chlorine, ClCl 57.8
  formed: C-Cl in COC(=O)c1ccc(Cc2ccccc2Cl)o1 97.1, H-Cl in hydrogen chloride, Cl 103.0